Calculated geometry (isolated molecules, Å, at the energy minimum):

C=C/C=C\N[C@@H](C=C)C(F)F, C8H11F2N

Rotational constants (GHz): 1.780, 0.532, 0.421

22
C8H11F2N
C 3.880 0.189 -1.825
C 2.684 -0.045 -1.267
C 1.626 0.942 -1.188
C 0.406 0.745 -0.656
N -0.080 -0.451 -0.136
C -1.087 -0.373 0.911
C -2.291 0.388 0.444
C -2.842 1.384 1.132
C -1.485 -1.799 1.242
F -2.322 -1.812 2.302
F -0.376 -2.507 1.599
H 4.114 1.155 -2.253
H 4.642 -0.574 -1.865
H 2.499 -1.032 -0.858
H 1.829 1.919 -1.605
H -0.316 1.550 -0.657
H 0.642 -1.117 0.091
H -0.708 0.074 1.839
H -2.707 0.075 -0.507
H -3.724 1.893 0.771
H -2.427 1.711 2.075
H -1.958 -2.315 0.407

CSC[C@@H](N(C)C)n1cncc1O, C8H15N3OS

Rotational constants (GHz): 0.825, 0.715, 0.486

28
C8H15N3OS
C -0.891 2.237 -2.102
S -1.864 0.717 -2.061
C -0.653 -0.491 -1.496
C -0.521 -0.563 0.027
N 0.488 -1.543 0.451
C 0.476 -1.682 1.909
C 0.287 -2.853 -0.160
N -0.132 0.717 0.572
C -0.913 1.641 1.213
N -0.242 2.722 1.512
C 1.048 2.503 1.061
C 1.126 1.272 0.477
O 2.145 0.615 -0.114
H -0.694 2.631 -1.109
H 0.042 2.067 -2.634
H -1.489 2.954 -2.659
H -1.011 -1.443 -1.880
H 0.317 -0.279 -1.950
H -1.508 -0.800 0.451
H 1.268 -2.365 2.203
H 0.653 -0.719 2.380
H -0.483 -2.079 2.268
H 0.468 -2.816 -1.230
H 1.000 -3.548 0.277
H -0.725 -3.242 0.019
H -1.954 1.456 1.415
H 1.832 3.227 1.187
H 1.931 -0.335 -0.026

NCC/C=C\CC(F)(F)F, C6H10F3N

Rotational constants (GHz): 2.310, 0.734, 0.644

20
C6H10F3N
N 0.022 -0.043 -1.991
C 1.436 -0.297 -1.731
C 1.780 0.124 -0.305
C 1.104 -0.744 0.714
C -0.026 -0.476 1.374
C -0.844 0.772 1.228
C -2.311 0.459 1.103
F -3.037 1.574 0.962
F -2.780 -0.181 2.185
F -2.574 -0.321 0.046
H -0.203 -0.244 -2.956
H -0.553 -0.655 -1.426
H 1.729 -1.344 -1.879
H 2.020 0.305 -2.427
H 1.503 1.170 -0.179
H 2.860 0.053 -0.166
H 1.579 -1.698 0.915
H -0.395 -1.205 2.086
H -0.745 1.415 2.104
H -0.566 1.338 0.343

CC(C)CC(=O)OC(=O)CC(F)(F)F, C8H11F3O3

Rotational constants (GHz): 1.256, 0.335, 0.312

25
C8H11F3O3
C 3.286 0.309 -0.107
C 2.033 1.119 0.199
C 1.835 1.265 1.703
C 0.822 0.452 -0.441
C -0.407 1.305 -0.426
O -0.489 2.477 -0.269
O -1.585 0.578 -0.777
C -2.087 -0.200 0.201
O -1.659 -0.226 1.322
C -3.250 -1.023 -0.295
C -2.788 -2.273 -1.006
F -2.107 -1.995 -2.121
F -1.995 -3.017 -0.231
F -3.836 -3.023 -1.352
H 4.164 0.777 0.336
H 3.454 0.222 -1.181
H 3.202 -0.698 0.304
H 2.137 2.114 -0.239
H 2.698 1.752 2.157
H 1.718 0.284 2.166
H 0.951 1.855 1.936
H 1.007 0.222 -1.495
H 0.595 -0.497 0.048
H -3.846 -1.329 0.560
H -3.854 -0.450 -0.993

CC(=O)N[C@@H]1[C@@H]2COCS[C@@]2(C=O)NC[C@@]1(Cl)S(N)(=O)=O, C10H16ClN3O5S2

Rotational constants (GHz): 0.339, 0.239, 0.183

37
C10H16ClN3O5S2
C 2.021 1.424 3.125
C 1.662 1.548 1.666
O 2.016 2.490 0.982
N 0.934 0.506 1.165
C 0.467 0.521 -0.199
C -1.026 0.162 -0.288
C -1.867 1.026 0.648
O -3.251 0.874 0.368
C -3.693 -0.411 0.673
S -3.055 -1.694 -0.456
C -1.282 -1.348 -0.177
C -1.058 -2.048 1.150
O -0.881 -1.507 2.221
N -0.543 -2.107 -1.168
C 0.889 -1.885 -1.023
C 1.316 -0.409 -1.116
Cl 3.041 -0.313 -0.695
S 1.227 0.098 -2.862
N 1.812 1.609 -2.834
O -0.158 0.203 -3.213
O 2.089 -0.774 -3.587
H 3.071 1.147 3.194
H 1.426 0.676 3.645
H 1.896 2.393 3.599
H 0.527 -0.155 1.808
H 0.613 1.545 -0.549
H -1.347 0.410 -1.300
H -1.636 2.076 0.474
H -1.677 0.792 1.697
H -3.422 -0.684 1.697
H -4.774 -0.436 0.558
H -1.119 -3.143 1.052
H -0.855 -1.845 -2.097
H 1.208 -2.242 -0.041
H 1.428 -2.463 -1.771
H 1.207 2.270 -3.295
H 2.793 1.691 -3.050

CS[C@@H]1CC[C@H](CCO)C1=O, C8H14O2S

Rotational constants (GHz): 1.210, 0.880, 0.738

25
C8H14O2S
C -0.854 -2.356 -1.755
S 0.443 -1.110 -1.878
C -0.512 0.414 -1.609
C 0.467 1.582 -1.504
C 0.964 1.527 -0.051
C -0.281 1.146 0.753
C -0.102 0.495 2.122
C 0.914 -0.635 2.181
O 0.581 -1.736 1.356
C -1.138 0.343 -0.222
O -2.177 -0.211 0.043
H -1.273 -2.383 -0.753
H -0.378 -3.307 -1.982
H -1.637 -2.158 -2.484
H -1.264 0.506 -2.390
H 1.271 1.525 -2.235
H -0.079 2.512 -1.677
H 1.398 2.471 0.273
H 1.735 0.761 0.040
H -0.875 2.057 0.899
H -1.074 0.112 2.438
H 0.201 1.256 2.845
H 0.948 -1.018 3.200
H 1.917 -0.266 1.946
H 0.807 -1.524 0.442